**Conformers (calculated, gas phase, atoms numbered as in the SMILES, hydrogens last, machine-learned potential, ±0.004 eV)**

C[Si](C)(C)[C@]12CCC[C@]13CNC[C@H]3C2

| conformer | shape | ΔE (eV) |
| --- | --- | --- |
| 1 | C1-Si2-C5-C6 -178° | 0.000 |
| 2 | C1-Si2-C5-C6 61° | 0.004 |

C[Si](C)(C)[C@]12CCC[C@]13CNC[C@@H]3C2

| conformer | shape | ΔE (eV) |
| --- | --- | --- |
| 1 | C1-Si2-C5-C6 -57° | 0.000 |
| 2 | C1-Si2-C5-C6 -170° | 0.091 |
| 3 | C1-Si2-C5-C6 -51° | 0.105 |
| 4 | C1-Si2-C5-C6 -160° | 0.287 |